A relaxed molecule, calculated positions (pm). Atoms in the order of the SMILES, hydrogens last

atom x y z
N1 -289.4 -321.1 138.9
C2 -205.5 -216.1 106.7
C3 -256.3 -86.0 93.9
C4 -173.7 17.9 56.2
C5 -38.1 -4.4 29.7
C6 45.8 110.0 -10.4
O7 1.0 222.9 -20.7
C8 193.3 85.4 -38.5
C9 261.0 214.4 -77.9
O10 347.9 266.2 -12.6
C11 214.2 282.2 -207.3
F12 153.6 190.9 -287.7
F13 321.1 330.6 -273.5
C14 12.2 -134.0 42.4
C15 -70.0 -238.7 80.4
H16 -245.3 -402.8 177.2
H17 -374.8 -296.5 185.8
H18 -361.2 -67.8 113.6
H19 -212.4 118.3 46.4
H20 203.0 12.3 -118.9
H21 243.0 46.6 50.4
H22 144.2 362.8 -186.7
H23 116.5 -154.4 22.9
H24 -29.9 -338.8 89.4

Bonds of each atom but hydrogen, with their lengths:
N1: C2 138.2, H16 100.4, H17 100.5
C2: N1 138.2, C3 140.3, C15 139.9
C3: C2 140.3, C4 138.0, H18 108.3
C4: C3 138.0, C5 140.0, H19 108.0
C5: C4 140.0, C6 147.4, C14 139.6
C6: C5 147.4, O7 121.9, C8 152.2
O7: C6 121.9
C8: C6 152.2, C9 150.9, H20 109.1, H21 109.0
C9: C8 150.9, O10 120.4, C11 153.4
O10: C9 120.4
C11: C9 153.4, F12 135.9, F13 134.7, H22 108.7
F12: C11 135.9
F13: C11 134.7
C14: C5 139.6, C15 138.4, H23 108.1
C15: C2 139.9, C14 138.4, H24 108.2

Double bonds: C6=O7, C9=O10
Aromatic bonds: C2:C3, C2:C15, C3:C4, C4:C5, C5:C14, C14:C15

SMILES: Nc1ccc(C(=O)CC(=O)C(F)F)cc1